Bonds broken and formed, computed (gas phase, 298.15 K, bond dissociation enthalpies in kcal/mol, machine-learned potential, ±0.5 kcal/mol)

CNC(=O)c1cccc(N)c1 + hydrogen ([H][H]) -> methane (C) + NC(=O)c1cccc(N)c1: ΔH -17.9 kcal/mol
  broken: C-N in CNC(=O)c1cccc(N)c1 93.3, H-H in hydrogen ([H][H]) 104.1
  formed: C-H in methane (C) 104.7, N-H in NC(=O)c1cccc(N)c1 110.6